# Calculated isomers of C12H15NO3 (isolated molecules, 298.15 K, machine-learned potential, ±3 kJ/mol)

{"isomer": "C[C@@H](Cc1ccncc1)OC(=O)C[C@@H]1CO1", "delta_h_relative_to_the_lowest_isomer_listed_kj_per_mol": 167.3}
{"isomer": "NCCC(=O)OC(=O)CCc1ccccc1", "delta_h_relative_to_the_lowest_isomer_listed_kj_per_mol": 27.6}
{"isomer": "COC(=O)CC(=O)NCc1ccc(C)cc1", "delta_h_relative_to_the_lowest_isomer_listed_kj_per_mol": 2.9}
{"isomer": "COc1ccc(CNC(=O)CC(C)=O)cc1", "delta_h_relative_to_the_lowest_isomer_listed_kj_per_mol": 73.7}
{"isomer": "C[C@@H](C[C@@H]1CO1)OC(=O)Cc1ccncc1", "delta_h_relative_to_the_lowest_isomer_listed_kj_per_mol": 168.5}
{"isomer": "CC(=O)NCC(=O)OCCc1ccccc1", "delta_h_relative_to_the_lowest_isomer_listed_kj_per_mol": 0.0}